## Bond lengths and angles, computed (gas phase, atoms numbered as in the SMILES, hydrogens last)

### C=CCOCOCC1CCC1

| bond | length (Å) |
| --- | --- |
| C1=C2 | 1.330 |
| C2-C3 | 1.492 |
| C3-O4 | 1.414 |
| O4-C5 | 1.398 |
| C5-O6 | 1.395 |
| O6-C7 | 1.423 |
| C7-C8 | 1.506 |
| C8-C9 | 1.545 |
| C9-C10 | 1.545 |
| C10-C11 | 1.545 |
| C11-C8 | 1.545 |

| angle | value (degrees) |
| --- | --- |
| C1-C2-C3 | 124.9 |
| C2-C3-O4 | 110.3 |
| C3-O4-C5 | 112.4 |
| O4-C5-O6 | 113.3 |
| C5-O6-C7 | 112.7 |
| O6-C7-C8 | 109.0 |
| C7-C8-C9 | 119.6 |
| C7-C8-C11 | 119.0 |
| C9-C8-C11 | 88.3 |
| C8-C9-C10 | 88.1 |
| C9-C10-C11 | 88.3 |
| C10-C11-C8 | 88.1 |

### C=CCOCOCN(C)C

| bond | length (Å) |
| --- | --- |
| C1=C2 | 1.331 |
| C2-C3 | 1.490 |
| C3-O4 | 1.422 |
| O4-C5 | 1.400 |
| C5-O6 | 1.393 |
| O6-C7 | 1.438 |
| C7-N8 | 1.418 |
| N8-C9 | 1.453 |
| N8-C10 | 1.453 |

| angle | value (degrees) |
| --- | --- |
| C1-C2-C3 | 123.3 |
| C2-C3-O4 | 108.3 |
| C3-O4-C5 | 112.3 |
| O4-C5-O6 | 113.3 |
| C5-O6-C7 | 112.5 |
| O6-C7-N8 | 111.2 |
| C7-N8-C9 | 113.1 |
| C7-N8-C10 | 112.9 |
| C9-N8-C10 | 111.7 |

### C=CCOCOCc1ccccc1

| bond | length (Å) |
| --- | --- |
| C1=C2 | 1.331 |
| C2-C3 | 1.490 |
| C3-O4 | 1.422 |
| O4-C5 | 1.397 |
| C5-O6 | 1.401 |
| O6-C7 | 1.426 |
| C7-C8 | 1.505 |
| C8:C9 | 1.391 |
| C9:C10 | 1.393 |
| C10:C11 | 1.389 |
| C11:C12 | 1.393 |
| C12:C13 | 1.388 |
| C13:C8 | 1.396 |

| angle | value (degrees) |
| --- | --- |
| C1-C2-C3 | 123.4 |
| C2-C3-O4 | 108.3 |
| C3-O4-C5 | 112.7 |
| O4-C5-O6 | 113.1 |
| C5-O6-C7 | 113.0 |
| O6-C7-C8 | 112.7 |
| C7-C8-C9 | 120.9 |
| C7-C8-C13 | 120.0 |
| C9-C8-C13 | 119.2 |
| C8-C9-C10 | 120.5 |
| C9-C10-C11 | 120.0 |
| C10-C11-C12 | 119.8 |
| C11-C12-C13 | 120.1 |
| C12-C13-C8 | 120.5 |

### C=CCOCOCc1ccco1

| bond | length (Å) |
| --- | --- |
| C1=C2 | 1.330 |
| C2-C3 | 1.492 |
| C3-O4 | 1.414 |
| O4-C5 | 1.398 |
| C5-O6 | 1.401 |
| O6-C7 | 1.427 |
| C7-C8 | 1.483 |
| C8:C9 | 1.358 |
| C9:C10 | 1.431 |
| C10:C11 | 1.355 |
| C11:O12 | 1.358 |
| O12:C8 | 1.364 |

| angle | value (degrees) |
| --- | --- |
| C1-C2-C3 | 124.9 |
| C2-C3-O4 | 110.2 |
| C3-O4-C5 | 112.7 |
| O4-C5-O6 | 113.0 |
| C5-O6-C7 | 113.3 |
| O6-C7-C8 | 113.4 |
| C7-C8-C9 | 132.7 |
| C7-C8-O12 | 117.2 |
| C9-C8-O12 | 110.1 |
| C8-C9-C10 | 106.5 |
| C9-C10-C11 | 105.8 |
| C10-C11-O12 | 110.8 |
| C11-O12-C8 | 106.9 |